Deprotonation enthalpies of CS(=O)(=O)c1cncc(C#N)c1 (calculated, gas phase, 298.15 K, ±0.02 eV):

ion formed	atom	deprotonation enthalpy (eV)
[CH2-]S(=O)(=O)c1cncc(C#N)c1	C	15.131